Conformers (calculated, isolated molecules, atoms numbered as in the SMILES, hydrogens last, ±0.004 eV)

Cc1ccc(C=O)c(CN[C@@H]2CCCCCC[C@@H]2C(C)(C)C)c1

conformer	shape	relative energy (eV)
1	C4-C5-C6-O7 -172°; C5-C8-C9-N10 -75°; C8-C9-N10-C11 -160°; C9-N10-C11-C12 -51°; C17-C18-C19-C20 -49°; hydrogen bond N10-H···O7 2.21 Å	0.000
2	C4-C5-C6-O7 -174°; C5-C8-C9-N10 172°; C8-C9-N10-C11 -178°; C9-N10-C11-C12 -62°; C17-C18-C19-C20 -171°	0.063
3	C4-C5-C6-O7 -1°; C5-C8-C9-N10 128°; C8-C9-N10-C11 -69°; C9-N10-C11-C12 -50°; C17-C18-C19-C20 68°	0.080
4	C4-C5-C6-O7 3°; C5-C8-C9-N10 -96°; C8-C9-N10-C11 -176°; C9-N10-C11-C12 -55°; C17-C18-C19-C20 -49°	0.086
5	C4-C5-C6-O7 7°; C5-C8-C9-N10 69°; C8-C9-N10-C11 163°; C9-N10-C11-C12 -158°; C17-C18-C19-C20 -67°	0.107

CC(=O)N/C=C\[C@@H](C=O)CC#N

conformer	shape	relative energy (eV)
1	C1-C2-N4-C5 -168°; C2-N4-C5-C6 -174°; C5-C6-C7-C8 143°; C6-C7-C8-O9 127°; C6-C7-C10-C11 72°	0.000
2	C1-C2-N4-C5 177°; C2-N4-C5-C6 176°; C5-C6-C7-C8 70°; C6-C7-C8-O9 -93°; C6-C7-C10-C11 -60°; hydrogen bond N4-H···O9 2.08 Å	0.009
3	C1-C2-N4-C5 -174°; C2-N4-C5-C6 -178°; C5-C6-C7-C8 -59°; C6-C7-C8-O9 99°; C6-C7-C10-C11 67°; hydrogen bond N4-H···O9 2.06 Å	0.028
4	C1-C2-N4-C5 -176°; C2-N4-C5-C6 179°; C5-C6-C7-C8 111°; C6-C7-C8-O9 109°; C6-C7-C10-C11 170°	0.127

COC(=O)c1c[nH]c2cc(N(C)C)ccc12

conformer	shape	relative energy (eV)
1	C1-O2-C3-O4 0°; O2-C3-C5-C6 1°; C9-C10-N11-C12 152°	0.000
2	C1-O2-C3-O4 0°; O2-C3-C5-C6 179°; C9-C10-N11-C12 -14°	0.010
3	C1-O2-C3-O4 0°; O2-C3-C5-C6 0°; C9-C10-N11-C12 49°	0.032
4	C1-O2-C3-O4 0°; O2-C3-C5-C6 -179°; C9-C10-N11-C12 53°	0.044

CS[C@@H]1C[C@@H]1Cl

conformer	shape	relative energy (eV)
1	C1-S2-C3-C4 148°	0.000
2	C1-S2-C3-C4 -78°	0.057